Conformers of CN(C)[C@]12CCCN[C@H]1C[C@@H]2NC(=O)c1ccccc1 (calculated, isolated molecules, atoms numbered as in the SMILES, hydrogens last, ±0.004 eV)

conformer: shape | ΔE (eV)
1: C1-N2-C4-C5 -57°; C10-C11-N12-C13 86°; C11-N12-C13-O14 -3°; N12-C13-C15-C16 -162°; N2 on C4 axial; C11 on C4 axial; C10 on C9 axial; hydrogen bond N12-H···N2 2.16 Å | 0.000
2: C1-N2-C4-C5 -54°; C10-C11-N12-C13 89°; C11-N12-C13-O14 0°; N12-C13-C15-C16 20°; hydrogen bond N12-H···N2 2.15 Å | 0.131
3: C1-N2-C4-C5 78°; C10-C11-N12-C13 153°; C11-N12-C13-O14 -5°; N12-C13-C15-C16 17° | 0.161
4: C1-N2-C4-C5 72°; C10-C11-N12-C13 53°; C11-N12-C13-O14 -155°; N12-C13-C15-C16 -141°; N2 on C4 axial; C11 on C4 axial; C10 on C9 axial; hydrogen bond N12-H···N2 2.15 Å | 0.214
5: C1-N2-C4-C5 -80°; C10-C11-N12-C13 146°; C11-N12-C13-O14 4°; N12-C13-C15-C16 -25°; N2 on C4 axial; C11 on C4 axial; C10 on C9 axial | 0.222